Enthalpies of isomers, calculated (isolated molecules, 298.15 K)

**C8H12O2 (±0.8 kJ/mol)**

| isomer | ΔH relative to the lowest isomer listed (kJ/mol) |
| --- | --- |
| C=CO[C@@H](/C=C\O)C1CC1 | 0.0 |
| C=CO[C@@H](/C=C/O)C1CC1 | 11.1 |

**C10H9F3OS (±1 kJ/mol)**

| isomer | ΔH relative to the lowest isomer listed (kJ/mol) |
| --- | --- |
| C=CO[C@@H](/C=C\c1cccs1)C(F)(F)F | 3.9 |
| C=CO[C@@H](/C=C/c1cccs1)C(F)(F)F | 0.0 |

**C6H10O4S (±0.9 kJ/mol)**

| isomer | ΔH relative to the lowest isomer listed (kJ/mol) |
| --- | --- |
| C[C@@H](O)/C=C\C(=O)S(C)(=O)=O | 7.6 |
| C[C@@H](O)/C=C/C(=O)S(C)(=O)=O | 0.0 |

**C12H15NO2 (±1 kJ/mol)**

| isomer | ΔH relative to the lowest isomer listed (kJ/mol) |
| --- | --- |
| N#CC[C@@H](O)[C@@H](O)CCc1ccccc1 | 0.2 |
| N#CC[C@@H](O)[C@H](O)CCc1ccccc1 | 0.0 |

**C9H14O3 (±0.9 kJ/mol)**

| isomer | ΔH relative to the lowest isomer listed (kJ/mol) |
| --- | --- |
| COC(=O)[C@@H]1C[C@H]1/C=C/CCO | 9.0 |
| COC(=O)[C@@H]1C[C@@H]1/C=C/CCO | 0.0 |
| COC(=O)[C@@H]1C[C@H]1/C=C\CCO | 15.6 |
| COC(=O)[C@@H]1C[C@@H]1/C=C\CCO | 15.1 |

**C9H10N6O (±3 kJ/mol)**

| isomer | ΔH relative to the lowest isomer listed (kJ/mol) |
| --- | --- |
| CN(C)/C(=N/c1nnno1)c1cccnc1 | 208.2 |
| NNc1ncn(C(=O)Nc2ccccc2)n1 | 0.0 |
| OC[C@@H](/N=C/c1cncnc1)c1c[nH]nn1 | 135.1 |
| c1nc(COc2nn[nH]n2)nc2c1CCC2 | 113.4 |

**C10H9NO2 (±2 kJ/mol)**

| isomer | ΔH relative to the lowest isomer listed (kJ/mol) |
| --- | --- |
| Cc1ccc(-c2cc(O)no2)cc1 | 72.5 |
| COc1coc(-c2ccccc2)n1 | 36.5 |
| Oc1coc(Cc2ccccc2)n1 | 0.0 |
| COc1ccc(-c2ccon2)cc1 | 139.8 |
| OCc1nc(-c2ccccc2)co1 | 4.4 |

**C10H11N8O2P (±1.3 kJ/mol)**

| isomer | ΔH relative to the lowest isomer listed (kJ/mol) |
| --- | --- |
| CC#Cn1nnc([P@@](C)[C@@H](/C=N/c2nc[nH]n2)C(=O)O)n1 | 0.0 |
| CC#Cn1nnc([P@@](C)[C@H](/C=N\c2nc[nH]n2)C(=O)O)n1 | 8.5 |
| CC#Cn1nnc([P@@](C)[C@H](/C=N/c2nc[nH]n2)C(=O)O)n1 | 5.9 |
| CC#Cn1nnc([P@@](C)[C@@H](/C=N\c2nc[nH]n2)C(=O)O)n1 | 14.7 |